# Conformers of CC(C)c1cccc(/C=C/CN)c1, calculated (isolated molecules, atoms numbered as in the SMILES, hydrogens last, ±0.004 eV)

conformer: shape, energy above the lowest (eV)
1: C1-C2-C4-C5 59°; C7-C8-C9-C10 173°; C9-C10-C11-N12 -123°; C10-C11-N12-H28 -176°, 0.000
2: C1-C2-C4-C5 115°; C7-C8-C9-C10 -6°; C9-C10-C11-N12 124°; C10-C11-N12-H28 -66°, 0.001
3: C1-C2-C4-C5 112°; C7-C8-C9-C10 166°; C9-C10-C11-N12 125°; C10-C11-N12-H28 -65°, 0.002
4: C1-C2-C4-C5 62°; C7-C8-C9-C10 -8°; C9-C10-C11-N12 125°; C10-C11-N12-H28 -66°, 0.002
5: C1-C2-C4-C5 123°; C7-C8-C9-C10 -167°; C9-C10-C11-N12 124°; C10-C11-N12-H28 -67°, 0.002